Bonds broken and formed, calculated (gas phase, 298.15 K, bond dissociation enthalpies in kcal/mol, ±0.5 kcal/mol):

COC(=O)c1cocc1[N+](=O)[O-] + hydrogen peroxide (OO) -> methyl hydroperoxide (COO) + O=C(O)c1cocc1[N+](=O)[O-]: ΔH -4.3 kcal/mol
  broken: O-C in COC(=O)c1cocc1[N+](=O)[O-] 100.4, O-O in hydrogen peroxide (OO) 50.1
  formed: O-O in methyl hydroperoxide (COO) 44.1, C-O in O=C(O)c1cocc1[N+](=O)[O-] 110.7

COC1CCN(F)C1 + water (O) -> OC1CCN(F)C1 + methanol (CO): ΔH 6.0 kcal/mol
  broken: C-O in COC1CCN(F)C1 85.1, O-H in water (O) 118.6
  formed: C-O in OC1CCN(F)C1 93.0, O-H in methanol (CO) 104.7

COc1cnnnc1 + hydrogen chloride (Cl) -> COc1cnnnc1Cl + hydrogen ([H][H]): ΔH 16.1 kcal/mol
  broken: C-H in COc1cnnnc1 105.5, Cl-H in hydrogen chloride (Cl) 103.0
  formed: C-Cl in COc1cnnnc1Cl 88.3, H-H in hydrogen ([H][H]) 104.1